Bond lengths and angles, calculated (isolated molecules, atoms numbered as in the SMILES, hydrogens last)

**C/N=C(/CCN)SC**

bond: length (Å)
- C1-N2: 1.452
- N2=C3: 1.273
- C3-C4: 1.500
- C4-C5: 1.538
- C5-N6: 1.454
- C3-S7: 1.780
- S7-C8: 1.803
- C1-H9: 1.086
- C1-H10: 1.094
- C1-H11: 1.093
- C4-H12: 1.090
- C4-H13: 1.090
- C5-H14: 1.090
- C5-H15: 1.091
- N6-H16: 1.013
- N6-H17: 1.012
- C8-H18: 1.088
- C8-H19: 1.086
- C8-H20: 1.086

angle: value (degrees)
- C1-N2-C3: 118.7
- N2-C3-C4: 119.4
- N2-C3-S7: 121.0
- C4-C3-S7: 119.4
- C3-C4-C5: 111.5
- C4-C5-N6: 115.3
- C3-S7-C8: 104.3

**C[C@H](CCl)[N+](=O)[O-]**

bond: length (Å)
- C1-C2: 1.519
- C2-C3: 1.509
- C3-Cl4: 1.778
- C2-N5: 1.506
- N5=O6: 1.219
- N5-O7: 1.221
- C1-H8: 1.088
- C1-H9: 1.088
- C1-H10: 1.088
- C2-H11: 1.086
- C3-H12: 1.085
- C3-H13: 1.086

angle: value (degrees)
- C1-C2-C3: 111.8
- C1-C2-N5: 107.6
- C3-C2-N5: 109.5
- C2-C3-Cl4: 111.3
- C2-N5-O6: 117.2
- C2-N5-O7: 117.1
- O6-N5-O7: 125.6

**O=C1C=CC=C[C@H]1CF**

bond: length (Å)
- O1=C2: 1.219
- C2-C3: 1.464
- C3=C4: 1.347
- C4-C5: 1.455
- C5=C6: 1.339
- C6-C7: 1.495
- C7-C8: 1.524
- C8-F9: 1.386
- C7-C2: 1.526
- C3-H10: 1.080
- C4-H11: 1.082
- C5-H12: 1.080
- C6-H13: 1.081
- C7-H14: 1.096
- C8-H15: 1.090
- C8-H16: 1.086

angle: value (degrees)
- O1-C2-C3: 121.9
- O1-C2-C7: 120.0
- C3-C2-C7: 118.1
- C2-C3-C4: 121.0
- C3-C4-C5: 122.2
- C4-C5-C6: 120.9
- C5-C6-C7: 122.1
- C6-C7-C8: 111.6
- C6-C7-C2: 115.6
- C8-C7-C2: 108.3
- C7-C8-F9: 109.2

**C(=C/c1ccco1)/CCc1ccccc1**

bond: length (Å)
- C1=C2: 1.343
- C2-C3: 1.444
- C3:C4: 1.366
- C4:C5: 1.427
- C5:C6: 1.355
- C6:O7: 1.357
- C1-C8: 1.498
- C8-C9: 1.543
- C9-C10: 1.503
- C10:C11: 1.395
- C11:C12: 1.389
- C12:C13: 1.391
- C13:C14: 1.390
- C14:C15: 1.391
- O7:C3: 1.364
- C15:C10: 1.394
- C1-H16: 1.085
- C2-H17: 1.083
- C4-H18: 1.076
- C5-H19: 1.075
- C6-H20: 1.074
- C8-H21: 1.087
- C8-H22: 1.092
- C9-H23: 1.091
- C9-H24: 1.092
- C11-H25: 1.083
- C12-H26: 1.081
- C13-H27: 1.081
- C14-H28: 1.081
- C15-H29: 1.082

angle: value (degrees)
- C2-C1-C8: 128.7
- C1-C2-C3: 129.7
- C2-C3-C4: 129.8
- C2-C3-O7: 120.6
- C4-C3-O7: 109.5
- C3-C4-C5: 106.7
- C4-C5-C6: 105.8
- C5-C6-O7: 110.8
- C6-O7-C3: 107.1
- C1-C8-C9: 112.1
- C8-C9-C10: 112.1
- C9-C10-C11: 120.2
- C9-C10-C15: 121.2
- C11-C10-C15: 118.5

**C(=C\c1ccco1)/CCc1ccccc1**

bond: length (Å)
- C1=C2: 1.338
- C2-C3: 1.444
- C3:C4: 1.363
- C4:C5: 1.430
- C5:C6: 1.355
- C6:O7: 1.360
- C1-C8: 1.493
- C8-C9: 1.541
- C9-C10: 1.503
- C10:C11: 1.394
- C11:C12: 1.391
- C12:C13: 1.390
- C13:C14: 1.391
- C14:C15: 1.390
- O7:C3: 1.364
- C15:C10: 1.395
- C1-H16: 1.085
- C2-H17: 1.084
- C4-H18: 1.076
- C5-H19: 1.075
- C6-H20: 1.074
- C8-H21: 1.092
- C8-H22: 1.092
- C9-H23: 1.091
- C9-H24: 1.092
- C11-H25: 1.082
- C12-H26: 1.081
- C13-H27: 1.081
- C14-H28: 1.081
- C15-H29: 1.083

angle: value (degrees)
- C2-C1-C8: 124.0
- C1-C2-C3: 124.9
- C2-C3-C4: 131.8
- C2-C3-O7: 118.4
- C4-C3-O7: 109.8
- C3-C4-C5: 106.6
- C4-C5-C6: 105.9
- C5-C6-O7: 110.8
- C6-O7-C3: 107.0
- C1-C8-C9: 112.1
- C8-C9-C10: 112.0
- C9-C10-C11: 121.2
- C9-C10-C15: 120.2
- C11-C10-C15: 118.5

**CC(C)/C=C/CN**

bond: length (Å)
- C1-C2: 1.527
- C2-C3: 1.527
- C2-C4: 1.499
- C4=C5: 1.333
- C5-C6: 1.495
- C6-N7: 1.464
- C1-H8: 1.090
- C1-H9: 1.092
- C1-H10: 1.089
- C2-H11: 1.093
- C3-H12: 1.090
- C3-H13: 1.092
- C3-H14: 1.089
- C4-H15: 1.089
- C5-H16: 1.085
- C6-H17: 1.092
- C6-H18: 1.096
- N7-H19: 1.012
- N7-H20: 1.011

angle: value (degrees)
- C1-C2-C3: 110.3
- C1-C2-C4: 110.5
- C3-C2-C4: 110.5
- C2-C4-C5: 125.3
- C4-C5-C6: 124.0
- C5-C6-N7: 109.7